Effects of one substituent, computed (gas phase, 298.15 K, ±0.5 kcal/mol)

**Bond dissociation enthalpy**

| substituent | molecule | product | bond dissociation enthalpy (kcal/mol) |
| --- | --- | --- | --- |
| vinyl | C=CCSCC(F)(F)F | [CH2]C=C + FC(F)(F)C[S] | 61.8 |
| ethynyl | C#CCSCC(F)(F)F | C#C[CH2] + FC(F)(F)C[S] | 62.8 |
| phenyl | FC(F)(F)CSCc1ccccc1 | FC(F)(F)C[S] + [CH2]c1ccccc1 | 64.2 |
| cyano | N#CCSCC(F)(F)F | [CH2]C#N + FC(F)(F)C[S] | 65.3 |
| formyl | O=CCSCC(F)(F)F | [CH2]C=O + FC(F)(F)C[S] | 67.5 |
| dimethylamino | CN(C)CSCC(F)(F)F | [CH2]N(C)C + FC(F)(F)C[S] | 68.5 |
| methylthio | CSCSCC(F)(F)F | [CH2]SC + FC(F)(F)C[S] | 68.6 |
| mercapto | FC(F)(F)CSCS | FC(F)(F)C[S] + [CH2]S | 68.7 |
| carboxy | O=C(O)CSCC(F)(F)F | [CH2]C(=O)O + FC(F)(F)C[S] | 69.2 |
| acetyl | CC(=O)CSCC(F)(F)F | [CH2]C(C)=O + FC(F)(F)C[S] | 69.2 |
| amino | NCSCC(F)(F)F | [CH2]N + FC(F)(F)C[S] | 69.2 |
| methoxycarbonyl | COC(=O)CSCC(F)(F)F | [CH2]C(=O)OC + FC(F)(F)C[S] | 69.6 |
| acetamido | CC(=O)NCSCC(F)(F)F | [CH2]NC(C)=O + FC(F)(F)C[S] | 69.8 |
| carbamoyl | NC(=O)CSCC(F)(F)F | [CH2]C(N)=O + FC(F)(F)C[S] | 71.1 |
| chloro | FC(F)(F)CSCCl | FC(F)(F)C[S] + [CH2]Cl | 72.1 |
| nitro | O=[N+]([O-])CSCC(F)(F)F | [CH2][N+](=O)[O-] + FC(F)(F)C[S] | 72.4 |
| cyclopropyl | FC(F)(F)CSCC1CC1 | FC(F)(F)C[S] + [CH2]C1CC1 | 72.8 |
| methoxy | COCSCC(F)(F)F | [CH2]OC + FC(F)(F)C[S] | 73.1 |
| hydroxy | OCSCC(F)(F)F | [CH2]O + FC(F)(F)C[S] | 73.3 |
| bromo | FC(F)(F)CSCBr | FC(F)(F)C[S] + [CH2]Br | 73.5 |
| methyl | CCSCC(F)(F)F | [CH2]C + FC(F)(F)C[S] | 74.1 |
| acetoxy | CC(=O)OCSCC(F)(F)F | [CH2]OC(C)=O + FC(F)(F)C[S] | 74.3 |
| ethyl | CCCSCC(F)(F)F | [CH2]CC + FC(F)(F)C[S] | 74.5 |
| H | CSCC(F)(F)F | [CH3] + FC(F)(F)C[S] | 74.6 |
| isopropyl | CC(C)CSCC(F)(F)F | [CH2]C(C)C + FC(F)(F)C[S] | 74.9 |
| trifluoromethyl | FC(F)(F)CSCC(F)(F)F | [CH2]C(F)(F)F + FC(F)(F)C[S] | 75.0 |
| tert-butyl | CC(C)(C)CSCC(F)(F)F | [CH2]C(C)(C)C + FC(F)(F)C[S] | 75.1 |
| methylsulfinyl | CS(=O)CSCC(F)(F)F | [CH2]S(C)=O + FC(F)(F)C[S] | 75.5 |
| hydroxymethyl | OCCSCC(F)(F)F | [CH2]CO + FC(F)(F)C[S] | 75.5 |
| aminomethyl | NCCSCC(F)(F)F | [CH2]CN + FC(F)(F)C[S] | 75.6 |
| fluoro | FCSCC(F)(F)F | [CH2]F + FC(F)(F)C[S] | 75.8 |
| methoxymethyl | COCCSCC(F)(F)F | [CH2]COC + FC(F)(F)C[S] | 76.2 |
| benzyl | FC(F)(F)CSCCc1ccccc1 | FC(F)(F)C[S] + [CH2]Cc1ccccc1 | 76.3 |
| methylsulfonyl | CS(=O)(=O)CSCC(F)(F)F | [CH2]S(C)(=O)=O + FC(F)(F)C[S] | 77.5 |

| substituent | molecule | product | bond dissociation enthalpy (kcal/mol) |
| --- | --- | --- | --- |
| dimethylamino | CN(C)CC#CCO | [C]#CCN(C)C + [CH2]O | 118.3 |
| amino | NCC#CCO | [C]#CCN + [CH2]O | 118.8 |
| ethyl | CCCC#CCO | [C]#CCCC + [CH2]O | 119.1 |
| aminomethyl | NCCC#CCO | [C]#CCCN + [CH2]O | 119.1 |
| methyl | CCC#CCO | [C]#CCC + [CH2]O | 119.1 |
| phenyl | OCC#CCc1ccccc1 | [CH2]O + [C]#CCc1ccccc1 | 119.1 |
| isopropyl | CC(C)CC#CCO | [C]#CCC(C)C + [CH2]O | 119.1 |
| H | CC#CCO | [C]#CC + [CH2]O | 119.1 |
| hydroxymethyl | OCC#CCCO | [CH2]O + [C]#CCCO | 119.2 |
| cyclopropyl | OCC#CCC1CC1 | [CH2]O + [C]#CCC1CC1 | 119.2 |
| tert-butyl | CC(C)(C)CC#CCO | [C]#CCC(C)(C)C + [CH2]O | 119.3 |
| methoxy | COCC#CCO | [C]#CCOC + [CH2]O | 119.3 |
| hydroxy | OCC#CCO | [CH2]O + [C]#CCO | 119.4 |
| vinyl | C=CCC#CCO | [C]#CCC=C + [CH2]O | 119.4 |
| methylthio | CSCC#CCO | [C]#CCSC + [CH2]O | 119.5 |
| mercapto | OCC#CCS | [CH2]O + [C]#CCS | 119.6 |
| formyl | O=CCC#CCO | [C]#CCC=O + [CH2]O | 119.7 |
| ethynyl | C#CCC#CCO | [C]#CCC#C + [CH2]O | 119.8 |
| acetyl | CC(=O)CC#CCO | [C]#CCC(C)=O + [CH2]O | 119.8 |
| carbamoyl | NC(=O)CC#CCO | [C]#CCC(N)=O + [CH2]O | 119.9 |
| acetamido | CC(=O)NCC#CCO | [C]#CCNC(C)=O + [CH2]O | 120.0 |
| benzyl | OCC#CCCc1ccccc1 | [CH2]O + [C]#CCCc1ccccc1 | 120.1 |
| acetoxy | CC(=O)OCC#CCO | [C]#CCOC(C)=O + [CH2]O | 120.3 |
| methoxycarbonyl | COC(=O)CC#CCO | [C]#CCC(=O)OC + [CH2]O | 120.3 |
| chloro | OCC#CCCl | [CH2]O + [C]#CCCl | 120.3 |
| fluoro | OCC#CCF | [CH2]O + [C]#CCF | 120.3 |
| carboxy | O=C(O)CC#CCO | [C]#CCC(=O)O + [CH2]O | 120.4 |
| bromo | OCC#CCBr | [CH2]O + [C]#CCBr | 120.4 |
| trifluoromethyl | OCC#CCC(F)(F)F | [CH2]O + [C]#CCC(F)(F)F | 120.4 |
| cyano | N#CCC#CCO | [C]#CCC#N + [CH2]O | 120.5 |
| methylsulfonyl | CS(=O)(=O)CC#CCO | [C]#CCS(C)(=O)=O + [CH2]O | 120.9 |
| nitro | O=[N+]([O-])CC#CCO | [C]#CC[N+](=O)[O-] + [CH2]O | 121.2 |

**Proton affinity**

| substituent | molecule | product | proton affinity (kcal/mol) |
| --- | --- | --- | --- |
| dihydroxyboryl | CS(=O)(=O)OCCB(O)O | CS(=O)(=[OH+])OCCB(O)O | 189.1 |
| difluoromethyl | CS(=O)(=O)OCCC(F)F | CS(=O)(=[OH+])OCCC(F)F | 191.2 |
| H | CCOS(C)(=O)=O | CCOS(C)(=O)=[OH+] | 191.6 |
| methyl | CCCOS(C)(=O)=O | CCCOS(C)(=O)=[OH+] | 192.2 |
| silyl | CS(=O)(=O)OCC[SiH3] | CS(=O)(=[OH+])OCC[SiH3] | 192.6 |
| ethyl | CCCCOS(C)(=O)=O | CCCCOS(C)(=O)=[OH+] | 192.9 |
| trifluoromethoxy | CS(=O)(=O)OCCOC(F)(F)F | CS(=O)(=[OH+])OCCOC(F)(F)F | 193.0 |
| fluoro | CS(=O)(=O)OCCF | CS(=O)(=[OH+])OCCF | 193.1 |
| nitro | CS(=O)(=O)OCC[N+](=O)[O-] | CS(=O)(=[OH+])OCC[N+](=O)[O-] | 193.2 |
| tert-butyl | CC(C)(C)CCOS(C)(=O)=O | CC(C)(C)CCOS(C)(=O)=[OH+] | 193.3 |
| cyclobutyl | CS(=O)(=O)OCCC1CCC1 | CS(=O)(=[OH+])OCCC1CCC1 | 193.3 |
| chloro | CS(=O)(=O)OCCCl | CS(=O)(=[OH+])OCCCl | 193.6 |
| bromo | CS(=O)(=O)OCCBr | CS(=O)(=[OH+])OCCBr | 193.8 |
| cyclopropyl | CS(=O)(=O)OCCC1CC1 | CS(=O)(=[OH+])OCCC1CC1 | 193.8 |
| 4-cyanophenyl | CS(=O)(=O)OCCc1ccc(C#N)cc1 | CS(=O)(=[OH+])OCCc1ccc(C#N)cc1 | 194.0 |
| trimethylsilyl | C[Si](C)(C)CCOS(C)(=O)=O | C[Si](C)(C)CCOS(C)(=O)=[OH+] | 196.0 |
| mercapto | CS(=O)(=O)OCCS | CS(=O)(=[OH+])OCCS | 196.6 |
| ethynyl | C#CCCOS(C)(=O)=O | C#CCCOS(C)(=O)=[OH+] | 197.6 |
| allyl | C=CCCCOS(C)(=O)=O | C=CCCCOS(C)(=O)=[OH+] | 198.0 |
| 4-chlorophenyl | CS(=O)(=O)OCCc1ccc(Cl)cc1 | CS(=O)(=[OH+])OCCc1ccc(Cl)cc1 | 198.5 |
| 4-fluorophenyl | CS(=O)(=O)OCCc1ccc(F)cc1 | CS(=O)(=[OH+])OCCc1ccc(F)cc1 | 198.6 |
| vinyl | C=CCCOS(C)(=O)=O | C=CCCOS(C)(=O)=[OH+] | 198.6 |
| propargyl | C#CCCCOS(C)(=O)=O | C#CCCCOS(C)(=O)=[OH+] | 199.4 |
| 2-thienyl | CS(=O)(=O)OCCc1cccs1 | CS(=O)(=[OH+])OCCc1cccs1 | 200.3 |
| 2-furyl | CS(=O)(=O)OCCc1ccco1 | CS(=O)(=[OH+])OCCc1ccco1 | 200.3 |
| cyanomethyl | CS(=O)(=O)OCCCC#N | CS(=O)(=[OH+])OCCCC#N | 200.7 |
| phenyl | CS(=O)(=O)OCCc1ccccc1 | CS(=O)(=[OH+])OCCc1ccccc1 | 201.1 |
| hydroxy | CS(=O)(=O)OCCO | CS(=O)(=[OH+])OCCO | 201.2 |
| propynyl | CC#CCCOS(C)(=O)=O | CC#CCCOS(C)(=O)=[OH+] | 201.5 |
| acetoxy | CC(=O)OCCOS(C)(=O)=O | CC(=O)OCCOS(C)(=O)=[OH+] | 202.7 |
| 4-methylphenyl | Cc1ccc(CCOS(C)(=O)=O)cc1 | Cc1ccc(CCOS(C)(=O)=[OH+])cc1 | 202.7 |
| 4-methoxyphenyl | COc1ccc(CCOS(C)(=O)=O)cc1 | COc1ccc(CCOS(C)(=O)=[OH+])cc1 | 203.0 |
| methylthio | CSCCOS(C)(=O)=O | CSCCOS(C)(=O)=[OH+] | 203.4 |
| phenoxy | CS(=O)(=O)OCCOc1ccccc1 | CS(=O)(=[OH+])OCCOc1ccccc1 | 203.8 |
| 4-aminophenyl | CS(=O)(=O)OCCc1ccc(N)cc1 | CS(=O)(=[OH+])OCCc1ccc(N)cc1 | 204.9 |